# Enthalpies of homolysis of CS(=O)(=O)c1cccc2cc(C#N)[nH]c12 (calculated, gas phase, 298.15 K, machine-learned potential, ±3 kJ/mol)

bond	radicals formed	enthalpy of homolysis (kJ/mol)
C-S	methyl radical, [CH3] + N#Cc1cc2cccc([S](=O)=O)c2[nH]1	304
C-S	C[S](=O)=O + N#Cc1cc2ccc[c]c2[nH]1	364
C-C	CS(=O)(=O)c1cccc2c[c][nH]c12 + [C]#N	579
C-H	[CH2]S(=O)(=O)c1cccc2cc(C#N)[nH]c12 + hydrogen atom, [H]	436
C-H	CS(=O)(=O)c1[c]ccc2cc(C#N)[nH]c12 + hydrogen atom, [H]	480
C-H	CS(=O)(=O)c1c[c]cc2cc(C#N)[nH]c12 + hydrogen atom, [H]	477
C-H	CS(=O)(=O)c1cc[c]c2cc(C#N)[nH]c12 + hydrogen atom, [H]	476
C-H	CS(=O)(=O)c1cccc2[c]c(C#N)[nH]c12 + hydrogen atom, [H]	507
N-H	CS(=O)(=O)c1cccc2c1[N]C(C#N)=C2 + hydrogen atom, [H]	418